# Calculated isomers (isolated molecules, 298.15 K, machine-learned potential, ±1 kJ/mol)

## C6H12O3S2

isomer                        enthalpy above the lowest of these (kJ/mol)
CS[C@@H](O)CC(=O)C[S@](C)=O   0.0
CS[C@@H](O)CC(=O)C[S@@](C)=O  7.2

## C8H10O5

isomer                       enthalpy above the lowest of these (kJ/mol)
CC(=O)CCC(=O)/C=C(\O)C(=O)O  0.0
CC(=O)CCC(=O)/C=C(/O)C(=O)O  2.6

## C13H27N3OSi

isomer                                            enthalpy above the lowest of these (kJ/mol)
CC(=O)NCN1C[C@@H]2CN[C@H](C)C[C@@]21[Si](C)(C)C   0.0
CC(=O)NCN1C[C@@H]2CN[C@@H](C)C[C@@]21[Si](C)(C)C  2.9
CC(=O)NCN1C[C@@H]2CN[C@H](C)C[C@]21[Si](C)(C)C    74.2
CC(=O)NCN1C[C@@H]2CN[C@@H](C)C[C@]21[Si](C)(C)C   75.4